## Electron affinities of radicals (computed, isolated molecules, 298.15 K, ±0.03 eV)

{"radical": "O=C([CH]Oc1ccccc1)OC[N+](=O)[O-]", "anion": "O=C([CH-]Oc1ccccc1)OC[N+](=O)[O-]", "electron_affinity_ev": 2.368}